## Bond dissociation enthalpies (calculated, gas phase, 298.15 K, ±0.02 eV)

### O=C(CO)CCl

{"bond": "O-H", "radicals_formed": "[O]CC(=O)CCl + [H] (hydrogen atom)", "bond_dissociation_enthalpy_ev": 4.701}
{"bond": "C-H", "radicals_formed": "O=C([CH]Cl)CO + [H] (hydrogen atom)", "bond_dissociation_enthalpy_ev": 3.876}
{"bond": "C-O", "radicals_formed": "[CH2]C(=O)CCl + [OH] (hydroxyl radical)", "bond_dissociation_enthalpy_ev": 3.856}
{"bond": "C-C", "radicals_formed": "O=[C]CCl + [CH2]O", "bond_dissociation_enthalpy_ev": 3.557}
{"bond": "C-C", "radicals_formed": "O=[C]CO + [CH2]Cl", "bond_dissociation_enthalpy_ev": 3.554}
{"bond": "C-H", "radicals_formed": "O=C([CH]O)CCl + [H] (hydrogen atom)", "bond_dissociation_enthalpy_ev": 3.454}
{"bond": "C-Cl", "radicals_formed": "[CH2]C(=O)CO + [Cl] (chlorine atom)", "bond_dissociation_enthalpy_ev": 3.268}

### O=C(CO)C[N+](=O)[O-]

{"bond": "O-H", "radicals_formed": "[O]CC(=O)C[N+](=O)[O-] + [H] (hydrogen atom)", "bond_dissociation_enthalpy_ev": 4.655}
{"bond": "C-H", "radicals_formed": "O=C([CH][N+](=O)[O-])CO + [H] (hydrogen atom)", "bond_dissociation_enthalpy_ev": 4.136}
{"bond": "C-O", "radicals_formed": "[CH2]C(=O)C[N+](=O)[O-] + [OH] (hydroxyl radical)", "bond_dissociation_enthalpy_ev": 3.808}
{"bond": "C-C", "radicals_formed": "O=[C]C[N+](=O)[O-] + [CH2]O", "bond_dissociation_enthalpy_ev": 3.586}
{"bond": "C-C", "radicals_formed": "O=[C]CO + [CH2][N+](=O)[O-]", "bond_dissociation_enthalpy_ev": 3.521}
{"bond": "C-H", "radicals_formed": "O=C([CH]O)C[N+](=O)[O-] + [H] (hydrogen atom)", "bond_dissociation_enthalpy_ev": 3.438}
{"bond": "C-N", "radicals_formed": "[CH2]C(=O)CO + O=[N+][O-]", "bond_dissociation_enthalpy_ev": 2.152}

### O=C(C[SiH3])C(O)S

{"bond": "O-H", "radicals_formed": "[O]C(S)C(=O)C[SiH3] + [H] (hydrogen atom)", "bond_dissociation_enthalpy_ev": 4.587}
{"bond": "C-H", "radicals_formed": "O=C([CH][SiH3])C(O)S + [H] (hydrogen atom)", "bond_dissociation_enthalpy_ev": 4.094}
{"bond": "Si-H", "radicals_formed": "O=C(C[SiH2])C(O)S + [H] (hydrogen atom)", "bond_dissociation_enthalpy_ev": 4.029}
{"bond": "S-H", "radicals_formed": "O=C(C[SiH3])C(O)[S] + [H] (hydrogen atom)", "bond_dissociation_enthalpy_ev": 3.807}
{"bond": "C-C", "radicals_formed": "O=[C]C(O)S + [CH2][SiH3]", "bond_dissociation_enthalpy_ev": 3.783}
{"bond": "C-H", "radicals_formed": "O=C(C[SiH3])[C](O)S + [H] (hydrogen atom)", "bond_dissociation_enthalpy_ev": 3.563}
{"bond": "C-Si", "radicals_formed": "[CH2]C(=O)C(O)S + [SiH3]", "bond_dissociation_enthalpy_ev": 3.557}
{"bond": "C-O", "radicals_formed": "O=C([CH]S)C[SiH3] + [OH] (hydroxyl radical)", "bond_dissociation_enthalpy_ev": 3.449}
{"bond": "C-C", "radicals_formed": "O=[C]C[SiH3] + O[CH]S", "bond_dissociation_enthalpy_ev": 3.402}
{"bond": "C-S", "radicals_formed": "O=C([CH]O)C[SiH3] + [SH] (sulfanyl radical)", "bond_dissociation_enthalpy_ev": 2.480}

### O=CC(O)C(=O)CF

{"bond": "O-H", "radicals_formed": "[O]C(C=O)C(=O)CF + [H] (hydrogen atom)", "bond_dissociation_enthalpy_ev": 4.763}
{"bond": "C-F", "radicals_formed": "[CH2]C(=O)C(O)C=O + [F] (fluorine atom)", "bond_dissociation_enthalpy_ev": 4.401}
{"bond": "C-H", "radicals_formed": "O=[C]C(O)C(=O)CF + [H] (hydrogen atom)", "bond_dissociation_enthalpy_ev": 3.926}
{"bond": "C-H", "radicals_formed": "O=CC(O)C(=O)[CH]F + [H] (hydrogen atom)", "bond_dissociation_enthalpy_ev": 3.906}
{"bond": "C-O", "radicals_formed": "O=C[CH]C(=O)CF + [OH] (hydroxyl radical)", "bond_dissociation_enthalpy_ev": 3.696}
{"bond": "C-C", "radicals_formed": "O=[C]C(O)C=O + [CH2]F", "bond_dissociation_enthalpy_ev": 3.642}
{"bond": "C-H", "radicals_formed": "O=C[C](O)C(=O)CF + [H] (hydrogen atom)", "bond_dissociation_enthalpy_ev": 3.272}
{"bond": "C-C", "radicals_formed": "O=C[CH]O + O=[C]CF", "bond_dissociation_enthalpy_ev": 2.734}
{"bond": "C-C", "radicals_formed": "[CH]=O (formyl radical) + O=C([CH]O)CF", "bond_dissociation_enthalpy_ev": 2.670}

### C=C(C)C(O)C(O)C=O

{"bond": "C-H", "radicals_formed": "[CH]=C(C)C(O)C(O)C=O + [H] (hydrogen atom)", "bond_dissociation_enthalpy_ev": 4.831}
{"bond": "O-H", "radicals_formed": "C=C(C)C(O)C([O])C=O + [H] (hydrogen atom)", "bond_dissociation_enthalpy_ev": 4.829}
{"bond": "O-H", "radicals_formed": "C=C(C)C([O])C(O)C=O + [H] (hydrogen atom)", "bond_dissociation_enthalpy_ev": 4.691}
{"bond": "C-C", "radicals_formed": "C=[C]C(O)C(O)C=O + [CH3] (methyl radical)", "bond_dissociation_enthalpy_ev": 4.357}
{"bond": "C-C", "radicals_formed": "C=[C]C + O=CC(O)[CH]O", "bond_dissociation_enthalpy_ev": 4.063}
{"bond": "C-H", "radicals_formed": "C=C(C)C(O)C(O)[C]=O + [H] (hydrogen atom)", "bond_dissociation_enthalpy_ev": 3.993}
{"bond": "C-O", "radicals_formed": "C=C(C)C(O)[CH]C=O + [OH] (hydroxyl radical)", "bond_dissociation_enthalpy_ev": 3.873}
{"bond": "C-H", "radicals_formed": "[CH2]C(=C)C(O)C(O)C=O + [H] (hydrogen atom)", "bond_dissociation_enthalpy_ev": 3.805}
{"bond": "C-O", "radicals_formed": "C=C(C)[CH]C(O)C=O + [OH] (hydroxyl radical)", "bond_dissociation_enthalpy_ev": 3.625}
{"bond": "C-C", "radicals_formed": "C=C(C)C(O)[CH]O + [CH]=O (formyl radical)", "bond_dissociation_enthalpy_ev": 3.494}
{"bond": "C-H", "radicals_formed": "C=C(C)[C](O)C(O)C=O + [H] (hydrogen atom)", "bond_dissociation_enthalpy_ev": 3.466}
{"bond": "C-H", "radicals_formed": "C=C(C)C(O)[C](O)C=O + [H] (hydrogen atom)", "bond_dissociation_enthalpy_ev": 3.462}
{"bond": "C-C", "radicals_formed": "C=C(C)[CH]O + O=C[CH]O", "bond_dissociation_enthalpy_ev": 2.359}

### C=CC(O)C(O)C=O

{"bond": "C-H", "radicals_formed": "[CH]=CC(O)C(O)C=O + [H] (hydrogen atom)", "bond_dissociation_enthalpy_ev": 4.859}
{"bond": "O-H", "radicals_formed": "C=CC(O)C([O])C=O + [H] (hydrogen atom)", "bond_dissociation_enthalpy_ev": 4.840}
{"bond": "C-H", "radicals_formed": "C=[C]C(O)C(O)C=O + [H] (hydrogen atom)", "bond_dissociation_enthalpy_ev": 4.765}
{"bond": "O-H", "radicals_formed": "C=CC([O])C(O)C=O + [H] (hydrogen atom)", "bond_dissociation_enthalpy_ev": 4.684}
{"bond": "C-C", "radicals_formed": "[CH]=C (vinyl radical) + O=CC(O)[CH]O", "bond_dissociation_enthalpy_ev": 4.187}
{"bond": "C-H", "radicals_formed": "C=CC(O)C(O)[C]=O + [H] (hydrogen atom)", "bond_dissociation_enthalpy_ev": 4.012}
{"bond": "C-O", "radicals_formed": "C=CC(O)[CH]C=O + [OH] (hydroxyl radical)", "bond_dissociation_enthalpy_ev": 3.895}
{"bond": "C-O", "radicals_formed": "C=C[CH]C(O)C=O + [OH] (hydroxyl radical)", "bond_dissociation_enthalpy_ev": 3.607}
{"bond": "C-H", "radicals_formed": "C=CC(O)[C](O)C=O + [H] (hydrogen atom)", "bond_dissociation_enthalpy_ev": 3.532}
{"bond": "C-C", "radicals_formed": "C=CC(O)[CH]O + [CH]=O (formyl radical)", "bond_dissociation_enthalpy_ev": 3.517}
{"bond": "C-H", "radicals_formed": "C=C[C](O)C(O)C=O + [H] (hydrogen atom)", "bond_dissociation_enthalpy_ev": 3.454}
{"bond": "C-C", "radicals_formed": "C=C[CH]O + O=C[CH]O", "bond_dissociation_enthalpy_ev": 2.317}